Computed deprotonation enthalpies of CC(=O)Nc1cccc([N+](=O)[O-])c1N(C)C (isolated molecules, 298.15 K, machine-learned potential, ±0.6 kcal/mol):

ion formed,atom,deprotonation enthalpy (kcal/mol)
CC(=O)[N-]c1cccc([N+](=O)[O-])c1N(C)C,N,343.5
[CH2-]C(=O)Nc1cccc([N+](=O)[O-])c1N(C)C,C,361.0